## Enthalpies of isomers of C12H11NO3, computed (isolated molecules, 298.15 K, from a machine-learned potential, ±3 kJ/mol)

isomer,enthalpy above the lowest of these (kJ/mol)
C=C/C=C(/C(=O)C(=O)O)c1ccc(N)cc1,0.0
C=C/C=C(\CC(=O)O)C(=O)c1ccncc1,8.6
C=C/C=C(/C(=O)OC(C)=O)c1ccncc1,9.7
C=C/C=C(/C(=O)CC(=O)O)c1ccncc1,12.3
C#Cc1cccc(C(=O)NCOC(C)=O)c1,25.3
C#Cc1cccc(C(=O)NCC(=O)OC)c1,49.7
C#C[C@@H](NC(=O)c1ccccc1)OC(C)=O,54.7
C=C/C=C(/C(=O)OC)C(=O)c1ccncc1,62.4
C#CCNC(=O)c1cccc(OC(C)=O)c1,63.4
C#C[C@@H](NC(=O)c1ccccc1)C(=O)OC,79.3
C=C/C=C(\C(=O)c1ccc(C)cc1)[N+](=O)[O-],309.2
C=C/C=C(\Cc1ccccc1)C(=O)[N+](=O)[O-],316.2